## Enthalpies of isomers, computed (gas phase, 298.15 K)

### C6H9BO6 (±0.02 eV)

isomer	enthalpy above the lowest of these (eV)
COC(=O)C(=O)CCC(=O)B(O)O	1.258
COC(=O)CC(=O)C(=O)CB(O)O	0.698
CC(=O)OC(=O)CCC(=O)B(O)O	0.513
O=C(O)CCC(=O)/C=C(\O)B(O)O	0.123
COC(=O)[C@H]1COC(=O)[C@@H]1B(O)O	0.097
O=C(O)C/C(O)=C/C(=O)CB(O)O	0.000

### C14H24N4OS (±0.04 eV)

isomer	enthalpy above the lowest of these (eV)
CS[C@]12CCCCN[C@]1(Oc1cn[nH]c1)CCCNC2	1.542
CC(C)(CC[C@H]1C[C@H]2CCOC[C@@H]2CS1)c1nnn[nH]1	0.945
CC(C)[C@H]1NCCC[C@]1(CCCc1csnn1)C(N)=O	0.151
O=C(NC1CCCCC1)N[C@]12N[C@H]1SC[C@@H]1CCN[C@@H]12	0.000

### C11H13NO3S (±0.011 eV)

isomer	enthalpy above the lowest of these (eV)
COc1ccc([C@H]2C(=O)N[C@H]2[S@](C)=O)cc1	0.047
COc1ccc([C@H]2C(=O)N[C@H]2[S@@](C)=O)cc1	0.006
COc1ccc([C@H]2C(=O)N[C@@H]2[S@](C)=O)cc1	0.005
COc1ccc([C@H]2C(=O)N[C@@H]2[S@@](C)=O)cc1	0.000

### C12H11N5 (±0.03 eV)

isomer	enthalpy above the lowest of these (eV)
c1ccc2ncc(CNc3cn[nH]n3)cc2c1	0.757
C[C@H](c1ccc2nn[nH]c2c1)c1ncccn1	0.707
CN(c1ncccn1)c1n[nH]c2ccccc12	0.328
c1ccc2nc(NCc3cn[nH]c3)cnc2c1	0.287
c1cnc2cc(CNc3nc[nH]n3)ccc2c1	0.000